Conformers (computed, gas phase, atoms numbered as in the SMILES, hydrogens last, ±0.1 kcal/mol)

C[C@@H](O)[C@H](O)S

conformer  shape                                                                                                        ΔE (kcal/mol)
1          C1-C2-O3-H11 66°; C1-C2-C4-O5 -64°; C2-C4-O5-H13 -157°; C2-C4-S6-H14 44°                                     0.00
2          C1-C2-O3-H11 172°; C1-C2-C4-O5 -172°; C2-C4-O5-H13 -173°; C2-C4-S6-H14 56°; hydrogen bond O3-H···O5 2.17 Å   0.14
3          C1-C2-O3-H11 -175°; C1-C2-C4-O5 -67°; C2-C4-O5-H13 -41°; C2-C4-S6-H14 163°; hydrogen bond O5-H···O3 2.20 Å   0.17
4          C1-C2-O3-H11 165°; C1-C2-C4-O5 -170°; C2-C4-O5-H13 -82°; C2-C4-S6-H14 -174°; hydrogen bond O3-H···O5 2.18 Å  0.73
5          C1-C2-O3-H11 -178°; C1-C2-C4-O5 -65°; C2-C4-O5-H13 -38°; C2-C4-S6-H14 -59°; hydrogen bond O5-H···O3 2.21 Å   0.80

Oc1nc(Cc2ccccc2)c[nH]1

conformer  shape                                                 ΔE (kcal/mol)
1          H14-O1-C2-N3 1°; N3-C4-C5-C6 179°; C4-C5-C6-C7 90°    0.00
2          H14-O1-C2-N3 -1°; N3-C4-C5-C6 72°; C4-C5-C6-C7 111°   0.88
3          H14-O1-C2-N3 1°; N3-C4-C5-C6 -71°; C4-C5-C6-C7 -107°  0.88

CC(=O)[C@@H]1OC[C@@H]2CO[C@@H]2[C@]1(Cl)C(F)F

conformer  shape                                    ΔE (kcal/mol)
1          C1-C2-C4-O5 26°; C10-C11-C13-F14 -61°    0.00
2          C1-C2-C4-O5 0°; C10-C11-C13-F14 54°      0.79
3          C1-C2-C4-O5 -55°; C10-C11-C13-F14 -180°  1.94

C/C(=C/c1ccc(C)cc1)S(C)(=O)=O

conformer  shape                                 ΔE (kcal/mol)
1          C2-C3-C4-C5 -49°; C1-C2-S11-C12 131°  0.00
2          C2-C3-C4-C5 -50°; C1-C2-S11-C12 132°  0.02
3          C2-C3-C4-C5 -52°; C1-C2-S11-C12 132°  0.03
4          C2-C3-C4-C5 43°; C1-C2-S11-C12 -41°   2.31